Computed conformers (isolated molecules, atoms numbered as in the SMILES, hydrogens last, from a machine-learned potential, ±0.1 kcal/mol)

O=C[C@@H]1C[C@@](CCO)(C[C@]23CCC[C@H]2CCC3)C[C@@H]1NO:

conformer: shape | energy above the lowest (kcal/mol)
- 1: O1-C2-C3-C4 122°; C4-C5-C6-C7 -75°; C5-C6-C7-O8 63°; C6-C7-O8-H30 -74°; C4-C5-C9-C10 -42°; hydrogen bond N20-H···O1 2.14 Å | 0.00
- 2: O1-C2-C3-C4 50°; C4-C5-C6-C7 64°; C5-C6-C7-O8 -175°; C6-C7-O8-H30 180°; C4-C5-C9-C10 168° | 0.58
- 3: O1-C2-C3-C4 -113°; C4-C5-C6-C7 -173°; C5-C6-C7-O8 -179°; C6-C7-O8-H30 179°; C4-C5-C9-C10 -65° | 1.02
- 4: O1-C2-C3-C4 18°; C4-C5-C6-C7 -164°; C5-C6-C7-O8 -166°; C6-C7-O8-H30 -173°; C4-C5-C9-C10 -75° | 3.95
- 5: O1-C2-C3-C4 22°; C4-C5-C6-C7 68°; C5-C6-C7-O8 -172°; C6-C7-O8-H30 57°; C4-C5-C9-C10 71° | 4.27

O=C[C@@H]1C[C@@H](F)C[C@@H]1OC(F)(F)F:

- 1: O1-C2-C3-C4 12°; C7-C8-O9-C10 151°; C8-O9-C10-F11 177° | 0.00
- 2: O1-C2-C3-C4 8°; C7-C8-O9-C10 92°; C8-O9-C10-F11 -177° | 0.47
- 3: O1-C2-C3-C4 -138°; C7-C8-O9-C10 96°; C8-O9-C10-F11 -177° | 1.21
- 4: O1-C2-C3-C4 159°; C7-C8-O9-C10 97°; C8-O9-C10-F11 -178° | 1.91
- 5: O1-C2-C3-C4 -118°; C7-C8-O9-C10 92°; C8-O9-C10-F11 -57° | 2.06

O=C[C@@H]1C[C@@H](F)C[C@H]1OC(F)(F)F:

- 1: O1-C2-C3-C4 99°; C7-C8-O9-C10 -155°; C8-O9-C10-F11 -177° | 0.00
- 2: O1-C2-C3-C4 103°; C7-C8-O9-C10 -92°; C8-O9-C10-F11 56° | 0.05
- 3: O1-C2-C3-C4 108°; C7-C8-O9-C10 -153°; C8-O9-C10-F11 -175° | 0.80
- 4: O1-C2-C3-C4 -101°; C7-C8-O9-C10 -147°; C8-O9-C10-F11 -56° | 1.28
- 5: O1-C2-C3-C4 -6°; C7-C8-O9-C10 -88°; C8-O9-C10-F11 178° | 1.52

O=C[C@@H]1C[C@H](F)C[C@H]1OC(F)(F)F:

- 1: O1-C2-C3-C4 132°; C7-C8-O9-C10 -95°; C8-O9-C10-F11 57° | 0.00
- 2: O1-C2-C3-C4 -24°; C7-C8-O9-C10 -155°; C8-O9-C10-F11 62° | 0.32
- 3: O1-C2-C3-C4 117°; C7-C8-O9-C10 -150°; C8-O9-C10-F11 64° | 1.18
- 4: O1-C2-C3-C4 3°; C7-C8-O9-C10 -100°; C8-O9-C10-F11 177° | 1.66
- 5: O1-C2-C3-C4 134°; C7-C8-O9-C10 44°; C8-O9-C10-F11 41° | 2.98

O=C[C@@H]1C[C@@H](N[C@@H]2OCCCCC[C@@]2(O)F)C[C@@H]1O:

- 1: O1-C2-C3-C4 118°; C4-C5-N6-C7 -81°; C5-N6-C7-O8 -87°; C13-C14-O15-H37 -175°; C17-C18-O19-H41 -172°; hydrogen bond O15-H···N6 2.12 Å; hydrogen bond O19-H···O1 2.06 Å | 0.00
- 2: O1-C2-C3-C4 111°; C4-C5-N6-C7 -75°; C5-N6-C7-O8 -87°; C13-C14-O15-H37 -171°; C17-C18-O19-H41 -65°; hydrogen bond O15-H···N6 2.06 Å; hydrogen bond O19-H···O1 2.03 Å | 0.27
- 3: O1-C2-C3-C4 115°; C4-C5-N6-C7 89°; C5-N6-C7-O8 -52°; C13-C14-O15-H37 -164°; C17-C18-O19-H41 -171°; hydrogen bond O15-H···N6 2.07 Å; hydrogen bond O19-H···O1 2.08 Å | 1.15
- 4: O1-C2-C3-C4 -138°; C4-C5-N6-C7 -64°; C5-N6-C7-O8 -51°; C13-C14-O15-H37 -159°; C17-C18-O19-H41 68°; hydrogen bond O15-H···N6 2.03 Å | 1.93
- 5: O1-C2-C3-C4 2°; C4-C5-N6-C7 -176°; C5-N6-C7-O8 -149°; C13-C14-O15-H37 -160°; C17-C18-O19-H41 -54°; hydrogen bond O15-H···N6 2.01 Å | 2.93

O=C[C@@H]1C[C@@H](N[C@@H]2OCCCCC[C@]2(O)F)C[C@H]1O:

- 1: O1-C2-C3-C4 8°; C4-C5-N6-C7 -163°; C5-N6-C7-O8 -72°; C13-C14-O15-H37 166°; C17-C18-O19-H41 176°; hydrogen bond O15-H···N6 2.11 Å | 0.00
- 2: O1-C2-C3-C4 127°; C4-C5-N6-C7 -153°; C5-N6-C7-O8 -67°; C13-C14-O15-H37 167°; C17-C18-O19-H41 -172°; hydrogen bond N6-H···O19 2.22 Å; hydrogen bond O15-H···N6 2.12 Å | 1.12
- 3: O1-C2-C3-C4 -2°; C4-C5-N6-C7 -163°; C5-N6-C7-O8 -69°; C13-C14-O15-H37 164°; C17-C18-O19-H41 -64°; hydrogen bond O15-H···N6 2.08 Å | 4.13
- 4: O1-C2-C3-C4 107°; C4-C5-N6-C7 43°; C5-N6-C7-O8 -80°; C13-C14-O15-H37 166°; C17-C18-O19-H41 -69°; hydrogen bond O15-H···N6 2.07 Å | 5.40
- 5: O1-C2-C3-C4 -116°; C4-C5-N6-C7 -172°; C5-N6-C7-O8 -72°; C13-C14-O15-H37 162°; C17-C18-O19-H41 -68°; hydrogen bond O15-H···N6 2.04 Å | 5.55